Computed conformers (isolated molecules, atoms numbered as in the SMILES, hydrogens last, ±0.004 eV):

CC(C)(CC(=O)O[C@@H]1C[C@@H]1CO)c1cnno1

conformer,shape,energy above the lowest (eV)
1,C1-C2-C4-C5 -175°; C2-C4-C5-O6 106°; C4-C5-O7-C8 175°; C5-O7-C8-C9 151°; C9-C10-C11-O12 -160°; hydrogen bond O12-H···O6 2.07 Å,0.000
2,C1-C2-C4-C5 -69°; C2-C4-C5-O6 76°; C4-C5-O7-C8 176°; C5-O7-C8-C9 149°; C9-C10-C11-O12 -161°; hydrogen bond O12-H···O6 2.06 Å,0.035
3,C1-C2-C4-C5 171°; C2-C4-C5-O6 -139°; C4-C5-O7-C8 172°; C5-O7-C8-C9 150°; C9-C10-C11-O12 -158°; hydrogen bond O12-H···O6 2.00 Å,0.050
4,C1-C2-C4-C5 -46°; C2-C4-C5-O6 112°; C4-C5-O7-C8 178°; C5-O7-C8-C9 -87°; C9-C10-C11-O12 -152°,0.079
5,C1-C2-C4-C5 -66°; C2-C4-C5-O6 6°; C4-C5-O7-C8 -180°; C5-O7-C8-C9 158°; C9-C10-C11-O12 83°,0.121

CC(C)(CC(=O)O[C@@H]1C[C@H]1CO)c1cnno1

conformer,shape,energy above the lowest (eV)
1,C1-C2-C4-C5 66°; C2-C4-C5-O6 -80°; C4-C5-O7-C8 -176°; C5-O7-C8-C9 150°; C9-C10-C11-O12 150°; hydrogen bond O12-H···O6 2.21 Å,0.000
2,C1-C2-C4-C5 -66°; C2-C4-C5-O6 3°; C4-C5-O7-C8 180°; C5-O7-C8-C9 152°; C9-C10-C11-O12 150°; hydrogen bond O12-H···O6 2.21 Å,0.049
3,C1-C2-C4-C5 -57°; C2-C4-C5-O6 -19°; C4-C5-O7-C8 179°; C5-O7-C8-C9 150°; C9-C10-C11-O12 150°; hydrogen bond O12-H···O6 2.20 Å,0.079
4,C1-C2-C4-C5 169°; C2-C4-C5-O6 42°; C4-C5-O7-C8 -176°; C5-O7-C8-C9 151°; C9-C10-C11-O12 150°; hydrogen bond O12-H···O6 2.23 Å,0.129
5,C1-C2-C4-C5 173°; C2-C4-C5-O6 80°; C4-C5-O7-C8 176°; C5-O7-C8-C9 -93°; C9-C10-C11-O12 36°,0.153

N#C[C@@]1(/C=N/O)CCCN[C@H]1N

conformer,shape,energy above the lowest (eV)
1,C2-C3-C4-N5 131°; C4-N5-O6-H14 179°; N10-C11-N12-H23 61°; C2 on C3 axial; C4 on C3 equatorial; N12 on C11 equatorial,0.000
2,C2-C3-C4-N5 -130°; C4-N5-O6-H14 -179°; N10-C11-N12-H23 -49°; C2 on C3 axial; C4 on C3 equatorial; N12 on C11 equatorial,0.047
3,C2-C3-C4-N5 144°; C4-N5-O6-H14 178°; N10-C11-N12-H23 -48°; C2 on C3 axial; C4 on C3 equatorial; N12 on C11 equatorial,0.064

N#C[C@@]1(/C=N\O)CCCN[C@@H]1N

conformer,shape,energy above the lowest (eV)
1,C2-C3-C4-N5 53°; C4-N5-O6-H14 -175°; N10-C11-N12-H23 176°; C2 on C3 equatorial; C4 on C3 axial; N12 on C11 equatorial,0.000
2,C2-C3-C4-N5 57°; C4-N5-O6-H14 -175°; N10-C11-N12-H23 56°; C2 on C3 equatorial; C4 on C3 axial; N12 on C11 equatorial,0.035
3,C2-C3-C4-N5 56°; C4-N5-O6-H14 -175°; N10-C11-N12-H23 62°; C2 on C3 equatorial; C4 on C3 axial; N12 on C11 equatorial,0.097
4,C2-C3-C4-N5 53°; C4-N5-O6-H14 -175°; N10-C11-N12-H23 -35°; C2 on C3 equatorial; C4 on C3 axial; N12 on C11 equatorial,0.109
5,C2-C3-C4-N5 54°; C4-N5-O6-H14 -176°; N10-C11-N12-H23 -58°; C2 on C3 axial; C4 on C3 equatorial; N12 on C11 axial,0.113

N#C[C@@]1(/C=N\O)CCCN[C@H]1N

conformer,shape,energy above the lowest (eV)
1,C2-C3-C4-N5 54°; C4-N5-O6-H14 -175°; N10-C11-N12-H23 65°; C2 on C3 axial; C4 on C3 equatorial; N12 on C11 equatorial,0.000
2,C2-C3-C4-N5 180°; C4-N5-O6-H14 179°; N10-C11-N12-H23 60°; C2 on C3 axial; C4 on C3 equatorial; N12 on C11 equatorial,0.048
3,C2-C3-C4-N5 -177°; C4-N5-O6-H14 -179°; N10-C11-N12-H23 -51°; C2 on C3 axial; C4 on C3 equatorial; N12 on C11 equatorial,0.068
4,C2-C3-C4-N5 54°; C4-N5-O6-H14 -176°; N10-C11-N12-H23 64°; C2 on C3 axial; C4 on C3 equatorial; N12 on C11 equatorial,0.073
5,C2-C3-C4-N5 57°; C4-N5-O6-H14 -176°; N10-C11-N12-H23 -174°; C2 on C3 equatorial; C4 on C3 axial; N12 on C11 axial,0.140

C=C[C@@H](S)OC(=O)C[C@@H]1CO1

conformer,shape,energy above the lowest (eV)
1,C1-C2-C3-S4 115°; C2-C3-S4-H16 -170°; C2-C3-O5-C6 165°; C3-O5-C6-O7 0°; O5-C6-C8-C9 176°,0.000
2,C1-C2-C3-S4 21°; C2-C3-S4-H16 -161°; C2-C3-O5-C6 161°; C3-O5-C6-O7 -2°; O5-C6-C8-C9 176°,0.013
3,C1-C2-C3-S4 116°; C2-C3-S4-H16 -171°; C2-C3-O5-C6 163°; C3-O5-C6-O7 3°; O5-C6-C8-C9 109°,0.017
4,C1-C2-C3-S4 20°; C2-C3-S4-H16 -162°; C2-C3-O5-C6 159°; C3-O5-C6-O7 2°; O5-C6-C8-C9 107°,0.020
5,C1-C2-C3-S4 116°; C2-C3-S4-H16 -170°; C2-C3-O5-C6 164°; C3-O5-C6-O7 -1°; O5-C6-C8-C9 26°,0.032